Bonds broken and formed, computed (isolated molecules, 298.15 K, bond dissociation enthalpies in kJ/mol, ±2 kJ/mol)

CC(=O)C=CN=[N+]=[N-] + hydrogen peroxide (OO) → methanol (CO) + [N-]=[N+]=NC=CC(=O)O
Broken: C-C in CC(=O)C=CN=[N+]=[N-] 353, O-O in hydrogen peroxide (OO) 210
Formed: C-O in methanol (CO) 384, C-O in [N-]=[N+]=NC=CC(=O)O 455
ΔH = 563 - 839 = -276 kJ/mol